Conformers, computed (isolated molecules, atoms numbered as in the SMILES, hydrogens last, ±0.1 kcal/mol)

C[Si](C)(C)n1c(N)nnc1C(F)F:

conformer: shape | energy above the lowest (kcal/mol)
- 1: C1-Si2-N5-C6 -34°; N5-C6-N7-H23 178°; N9-C10-C11-F12 -127° | 0.00
- 2: C1-Si2-N5-C6 93°; N5-C6-N7-H23 -48°; N9-C10-C11-F12 -132° | 1.14
- 3: C1-Si2-N5-C6 35°; N5-C6-N7-H23 -58°; N9-C10-C11-F12 121° | 3.56
- 4: C1-Si2-N5-C6 29°; N5-C6-N7-H23 54°; N9-C10-C11-F12 128° | 4.48
- 5: C1-Si2-N5-C6 30°; N5-C6-N7-H23 -179°; N9-C10-C11-F12 15° | 5.22

C[Si](C)(C)n1c(NCNO)cnc1[C@@H](OC(F)(F)F)C(F)F:

- 1: C1-Si2-N5-C6 66°; N5-C6-N7-C8 -105°; C6-N7-C8-N9 -60°; N7-C8-N9-O10 -51°; C8-N9-O10-H36 -127° | 0.00
- 2: C1-Si2-N5-C6 68°; N5-C6-N7-C8 109°; C6-N7-C8-N9 60°; N7-C8-N9-O10 52°; C8-N9-O10-H36 126° | 3.04
- 3: C1-Si2-N5-C6 -157°; N5-C6-N7-C8 108°; C6-N7-C8-N9 59°; N7-C8-N9-O10 52°; C8-N9-O10-H36 126° | 3.48
- 4: C1-Si2-N5-C6 69°; N5-C6-N7-C8 175°; C6-N7-C8-N9 -70°; N7-C8-N9-O10 -55°; C8-N9-O10-H36 -125° | 3.64
- 5: C1-Si2-N5-C6 63°; N5-C6-N7-C8 106°; C6-N7-C8-N9 59°; N7-C8-N9-O10 52°; C8-N9-O10-H36 126° | 4.89